# Geometry of CC(=O)[C@H]1C[C@@H](NCn2ccnc2)CSC[C@H]1[N+](=O)[O-], C12H18N4O3S (computed, gas phase, Å, at the energy minimum)

Rotational constants (GHz): 0.462, 0.239, 0.194

38
CC(=O)[C@H]1C[C@@H](NCn2ccnc2)CSC[C@H]1[N+](=O)[O-]
N 2.37 -1.77 -0.59
H 4.96 0.16 -0.43
C -2.08 1.54 0.64
C 2.43 -1.34 0.70
H -3.03 0.90 -1.18
C -0.12 1.42 3.15
S -1.15 2.18 -1.91
O -3.31 1.18 2.59
C -0.83 0.66 0.78
C -2.51 1.78 -0.80
N -3.21 0.88 1.41
O -0.56 -0.85 2.62
H -3.20 2.62 -0.83
H -1.84 -0.85 -0.43
H 0.94 0.21 -1.07
H 0.81 -1.44 -2.90
C 1.24 -2.46 -1.21
C 0.03 -0.33 -1.38
H 1.70 -1.66 1.44
H 0.68 -2.92 -0.40
C -0.54 0.30 2.24
H 0.92 1.67 2.92
O -3.92 0.08 0.82
H -0.01 1.33 0.49
H -1.93 2.48 1.17
H 3.61 -1.34 -2.30
C 4.08 -0.44 -0.31
N 3.45 -0.55 0.91
C 3.42 -1.18 -1.25
H -0.01 0.68 -3.28
N 0.38 -1.61 -2.00
C -0.67 0.51 -2.43
H -0.72 2.31 3.01
H -1.56 -0.01 -2.80
H -0.44 -1.40 0.44
H 1.62 -3.25 -1.86
H -0.18 1.09 4.19
C -0.83 -0.56 -0.14